Calculated isomers (isolated molecules, 298.15 K)

C15H24N6O2 (±1 kcal/mol):

isomer                                                          enthalpy above the lowest of these (kcal/mol)
C[C@@H](c1nc[nH]n1)[C@@H](/C=N/O)CC(=O)N1CNC[C@@H]2CCC[C@@H]21  19.6
O=C(Nc1nnn[nH]1)[C@@H]1CNC[C@@H](O[C@@H]2C[C@H]3CCC[C@H]3C2)C1  6.6
C[C@H]1[C@@H](C(=O)C2CCCCC2)CNC[C@H]1NC(=O)c1nn[nH]n1           0.0

C10H6N4O (±0.2 kcal/mol):

isomer                     enthalpy above the lowest of these (kcal/mol)
C#Cc1c(/C=N/O)ncc2ncncc12  0.3
C#Cc1c(/C=N\O)ncc2ncncc12  0.0

C11H15Cl (±0.5 kcal/mol):

isomer                  enthalpy above the lowest of these (kcal/mol)
ClCCCCCc1ccccc1         4.3
CC[C@@H](Cl)CCc1ccccc1  0.0